# Electron affinities of radicals, calculated (isolated molecules, 298.15 K, from a machine-learned potential, ±0.5 kcal/mol)

radical,anion,electron affinity (kcal/mol)
CCc1nccc([NH])n1,CCc1nccc([NH-])n1,60.4